**Proton affinities, computed (gas phase, 298.15 K, ±2 kJ/mol)**

NNc1ccc(F)cc1:

ion formed,atom,proton affinity (kJ/mol)
N[NH2+]c1ccc(F)cc1,N,879
[NH3+]Nc1ccc(F)cc1,N,867

NNc1ccc(S)nc1:

ion formed,atom,proton affinity (kJ/mol)
N[NH2+]c1ccc(S)nc1,N,869
[NH3+]Nc1ccc(S)nc1,N,861
NNc1ccc([SH2+])nc1,S,827

NNc1ccc[nH]1:

ion formed,atom,proton affinity (kJ/mol)
[NH3+]Nc1ccc[nH]1,N,886
N[NH2+]c1ccc[nH]1,N,881

NNc1cccc(F)c1:

ion formed,atom,proton affinity (kJ/mol)
N[NH2+]c1cccc(F)c1,N,869
[NH3+]Nc1cccc(F)c1,N,859

NNc1ccccc1F:

ion formed,atom,proton affinity (kJ/mol)
N[NH2+]c1ccccc1F,N,877
[NH3+]Nc1ccccc1F,N,876

NNc1ccccn1:

ion formed,atom,proton affinity (kJ/mol)
NNc1cccc[nH+]1,N,976
[NH3+]Nc1ccccn1,N,910
N[NH2+]c1ccccn1,N,879

NNc1cccnn1:

ion formed,atom,proton affinity (kJ/mol)
NNc1cccn[nH+]1,N,972
NNc1ccc[nH+]n1,N,959
[NH3+]Nc1cccnn1,N,891
N[NH2+]c1cccnn1,N,849

NNc1ccco1:

ion formed,atom,proton affinity (kJ/mol)
[NH3+]Nc1ccco1,N,866
N[NH2+]c1ccco1,N,861